Computed bonds broken and formed (isolated molecules, 298.15 K, bond dissociation enthalpies in kcal/mol, ±0.6 kcal/mol):

CCc1cccc(NCC#N)c1 + hydrogen chloride (Cl) → CC(Cl)c1cccc(NCC#N)c1 + hydrogen ([H][H]); broken C-H in CCc1cccc(NCC#N)c1 88.1, Cl-H in hydrogen chloride (Cl) 103.0; formed C-Cl in CC(Cl)c1cccc(NCC#N)c1 73.5, H-H in hydrogen ([H][H]) 104.1; ΔH 191.1 - 177.6 = 13.5 kcal/mol